Computed conformers of O=C(N[C@H]1[C@H]2CCCC[C@@H]2CCC[C@@H]1F)[C@H]1CCCS1 (gas phase, atoms numbered as in the SMILES, hydrogens last, ±0.004 eV)

conformer,shape,relative energy (eV)
1,O1-C2-N3-C4 -4°; C2-N3-C4-C5 74°; O1-C2-C16-C17 62°; C4 on C5 equatorial; C11 on C10 equatorial,0.000
2,O1-C2-N3-C4 -4°; C2-N3-C4-C5 69°; O1-C2-C16-C17 58°; C4 on C5 equatorial; C11 on C10 equatorial,0.003
3,O1-C2-N3-C4 -6°; C2-N3-C4-C5 73°; O1-C2-C16-C17 77°; C4 on C5 equatorial; C11 on C10 equatorial,0.041
4,O1-C2-N3-C4 -10°; C2-N3-C4-C5 69°; O1-C2-C16-C17 8°; C4 on C5 equatorial; C11 on C10 equatorial,0.081
5,O1-C2-N3-C4 4°; C2-N3-C4-C5 151°; O1-C2-C16-C17 64°,0.083